**Bond lengths and angles (computed, gas phase, atoms numbered as in the SMILES, hydrogens last)**

Nc1ccc(CC=C=C[C@H]2CO2)cc1

{"bond": "N1-C2", "length_angstrom": 1.398}
{"bond": "C2:C3", "length_angstrom": 1.397}
{"bond": "C3:C4", "length_angstrom": 1.386}
{"bond": "C4:C5", "length_angstrom": 1.395}
{"bond": "C5-C6", "length_angstrom": 1.508}
{"bond": "C6-C7", "length_angstrom": 1.509}
{"bond": "C7=C8", "length_angstrom": 1.307}
{"bond": "C8=C9", "length_angstrom": 1.310}
{"bond": "C9-C10", "length_angstrom": 1.478}
{"bond": "C10-C11", "length_angstrom": 1.464}
{"bond": "C11-O12", "length_angstrom": 1.428}
{"bond": "C5:C13", "length_angstrom": 1.391}
{"bond": "C13:C14", "length_angstrom": 1.390}
{"bond": "C14:C2", "length_angstrom": 1.394}
{"bond": "O12-C10", "length_angstrom": 1.435}

{"angle": "N1-C2-C3", "value_degrees": 120.5}
{"angle": "N1-C2-C14", "value_degrees": 120.8}
{"angle": "C3-C2-C14", "value_degrees": 118.6}
{"angle": "C2-C3-C4", "value_degrees": 120.5}
{"angle": "C3-C4-C5", "value_degrees": 121.3}
{"angle": "C4-C5-C6", "value_degrees": 120.6}
{"angle": "C4-C5-C13", "value_degrees": 117.9}
{"angle": "C6-C5-C13", "value_degrees": 121.5}
{"angle": "C5-C6-C7", "value_degrees": 111.6}
{"angle": "C6-C7-C8", "value_degrees": 124.0}
{"angle": "C7-C8-C9", "value_degrees": 178.8}
{"angle": "C8-C9-C10", "value_degrees": 122.6}
{"angle": "C9-C10-C11", "value_degrees": 120.8}
{"angle": "C9-C10-O12", "value_degrees": 115.9}

C[Si](C)(C)C[Si](C)(C)[C@]12CCCC[C@@]1(O)CCC2

{"bond": "C1-Si2", "length_angstrom": 1.872}
{"bond": "Si2-C3", "length_angstrom": 1.870}
{"bond": "Si2-C4", "length_angstrom": 1.872}
{"bond": "Si2-C5", "length_angstrom": 1.874}
{"bond": "C5-Si6", "length_angstrom": 1.875}
{"bond": "Si6-C7", "length_angstrom": 1.874}
{"bond": "Si6-C8", "length_angstrom": 1.879}
{"bond": "Si6-C9", "length_angstrom": 1.917}
{"bond": "C9-C10", "length_angstrom": 1.547}
{"bond": "C10-C11", "length_angstrom": 1.522}
{"bond": "C11-C12", "length_angstrom": 1.522}
{"bond": "C12-C13", "length_angstrom": 1.523}
{"bond": "C13-C14", "length_angstrom": 1.526}
{"bond": "C14-O15", "length_angstrom": 1.439}
{"bond": "C14-C16", "length_angstrom": 1.529}
{"bond": "C16-C17", "length_angstrom": 1.525}
{"bond": "C17-C18", "length_angstrom": 1.543}
{"bond": "C14-C9", "length_angstrom": 1.546}
{"bond": "C18-C9", "length_angstrom": 1.566}

{"angle": "C1-Si2-C3", "value_degrees": 108.3}
{"angle": "C1-Si2-C4", "value_degrees": 108.2}
{"angle": "C1-Si2-C5", "value_degrees": 108.1}
{"angle": "C3-Si2-C4", "value_degrees": 109.2}
{"angle": "C3-Si2-C5", "value_degrees": 110.3}
{"angle": "C4-Si2-C5", "value_degrees": 112.6}
{"angle": "Si2-C5-Si6", "value_degrees": 120.2}
{"angle": "C5-Si6-C7", "value_degrees": 109.0}
{"angle": "C5-Si6-C8", "value_degrees": 108.5}
{"angle": "C5-Si6-C9", "value_degrees": 114.1}
{"angle": "C7-Si6-C8", "value_degrees": 107.4}
{"angle": "C7-Si6-C9", "value_degrees": 112.1}
{"angle": "C8-Si6-C9", "value_degrees": 105.4}
{"angle": "Si6-C9-C10", "value_degrees": 112.4}